One bond to hydrogen stretched or pressed, computed positions (Å) and forces (meV/Å, ±9). Atoms in the order of the SMILES, hydrogens last

molecule               bond    relaxed length (Å)  length (Å)  force on H, away from its neighbour (meV/Å)  energy above the relaxed shape (meV)
CC#CC1=C[C@@H](CCO)C1  O9–H20  0.959               1.246       -5831                                        1166

CC#CC1=C[C@@H](CCO)C1

atom  x (Å)   y (Å)   z (Å)   Fx (meV/Å)  Fy (meV/Å)  Fz (meV/Å)
C1    -4.813  -1.165  0.695   13          -2          -15
C2    -3.393  -0.839  0.646   -10         1           -2
C3    -2.212  -0.575  0.616   13          -3          -1
C4    -0.839  -0.237  0.550   10          -6          22
C5    0.278   -0.692  1.151   -25         10          -23
C6    1.193   0.292   0.455   -20         10          19
C7    2.246   -0.298  -0.464  67          8           154
C8    2.995   0.757   -1.247  99          171         -366
O9    3.714   1.562   -0.319  2774        4089        -2575
C10   -0.101  0.826   -0.246  -10         -16         3
H11   -4.973  -2.112  1.209   -2          5           -1
H12   -5.367  -0.392  1.224   -7          1           7
H13   -5.225  -1.249  -0.310  4           -1          8
H14   0.458   -1.478  1.871   3           -3          7
H15   1.649   1.025   1.120   -5          0           4
H16   1.769   -0.989  -1.163  16          14          -30
H17   2.968   -0.874  0.122   -19         -3          -6
H18   3.682   0.280   -1.953  -34         -10         3
H19   2.290   1.369   -1.818  -15         -32         -4
H20   4.311   2.455   -0.950  -2860       -4243       2801
H21   -0.373  1.854   -0.010  4           4           -3
H22   -0.121  0.683   -1.327  7           6           -1